Isomers, computed (gas phase, 298.15 K)

**C11H14O2 (±0.2 kcal/mol)**

| isomer | enthalpy above the lowest of these (kcal/mol) |
| --- | --- |
| OC[C@@H]1C=CCC[C@H]1c1ccco1 | 0.0 |
| OC[C@@H]1C=CCC[C@@H]1c1ccco1 | 1.5 |

**C7H10ClNO3 (±0.2 kcal/mol)**

| isomer | enthalpy above the lowest of these (kcal/mol) |
| --- | --- |
| CC(=O)N/C=C\C(=O)OCCCl | 0.0 |
| CC(=O)N/C=C/C(=O)OCCCl | 5.1 |

**C7H14N2OS (±0.5 kcal/mol)**

| isomer | enthalpy above the lowest of these (kcal/mol) |
| --- | --- |
| NN[C@@H]1CCC[C@H]2OCS[C@@H]12 | 0.0 |
| CC[C@@]1(/C=N/O)CNCSC1 | 14.0 |

**C6H15NSi (±0.18 kcal/mol)**

| isomer | enthalpy above the lowest of these (kcal/mol) |
| --- | --- |
| C/N=C/C[Si](C)(C)C | 0.0 |
| C/N=C\C[Si](C)(C)C | 2.7 |

**C9H16O (±0.5 kcal/mol)**

| isomer | enthalpy above the lowest of these (kcal/mol) |
| --- | --- |
| CC(C)[C@@H]1CC[C@H](C=O)C1 | 0.0 |
| C[C@@H]1C=CCC[C@H]1CCO | 9.1 |
| C=CO[C@@H](C=C)C(C)(C)C | 29.7 |
| CC(C)/C=C/OCC1CC1 | 38.9 |
| COC/C(C)=C/C1CCC1 | 41.3 |
| C1CC(CCC[C@@H]2CO2)C1 | 44.6 |

**C11H7N3O (±0.2 kcal/mol)**

| isomer | enthalpy above the lowest of these (kcal/mol) |
| --- | --- |
| N#Cc1ccc([C@@H]2NC(=O)[C@H]2C#N)cc1 | 0.0 |
| N#Cc1ccc([C@@H]2NC(=O)[C@@H]2C#N)cc1 | 0.2 |

**C10H9N (±0.2 kcal/mol)**

| isomer | enthalpy above the lowest of these (kcal/mol) |
| --- | --- |
| CC#C[C@H]1C=C[C@H](C#N)C=C1 | 0.0 |
| CC#C[C@H]1C=C[C@@H](C#N)C=C1 | 0.2 |

**C15H29FO2SSi (±0.3 kcal/mol)**

| isomer | enthalpy above the lowest of these (kcal/mol) |
| --- | --- |
| COC(=O)[C@@H]1CS[C@H](F)C[C@@]1(C)[Si](C)(C)CC(C)(C)C | 0.0 |
| COC(=O)[C@@H]1CS[C@@H](F)C[C@]1(C)[Si](C)(C)CC(C)(C)C | 0.7 |
| COC(=O)[C@@H]1CS[C@H](F)C[C@]1(C)[Si](C)(C)CC(C)(C)C | 1.0 |
| COC(=O)[C@@H]1CS[C@@H](F)C[C@@]1(C)[Si](C)(C)CC(C)(C)C | 1.8 |